Molecules relaxed and distorted: calculated positions (bohr); atoms in the order of the SMILES, hydrogens last

C#CCC(=O)CC(=O)CC(C)=O

0.0109 hartree higher:
atom,x (bohr),y (bohr),z (bohr)
C1,1.791,-4.217,-0.241
C2,2.996,-2.572,-1.203
C3,4.277,-0.451,-2.455
C4,2.491,1.356,-3.817
O5,3.272,2.528,-5.629
C6,-0.235,1.567,-2.909
C7,-0.371,2.350,-0.210
O8,1.490,3.086,1.071
C9,-2.970,2.026,1.085
C10,-3.221,-0.707,2.018
C11,-2.027,-1.252,4.556
O12,-4.135,-2.274,0.653
H13,0.741,-5.770,0.582
H14,5.666,-1.028,-3.777
H15,5.254,0.710,-0.991
H16,-1.184,-0.206,-3.086
H17,-1.191,3.008,-4.036
H18,-4.396,2.323,-0.238
H19,-3.180,3.322,2.593
H20,-2.091,-3.247,4.930
H21,-0.054,-0.450,4.672
H22,-3.099,-0.287,5.996

Relaxed:
atom,x (bohr),y (bohr),z (bohr)
C1,1.821,-4.238,-0.201
C2,2.985,-2.534,-1.167
C3,4.274,-0.426,-2.387
C4,2.508,1.367,-3.796
O5,3.273,2.576,-5.571
C6,-0.189,1.586,-2.879
C7,-0.370,2.347,-0.130
O8,1.425,3.117,1.057
C9,-2.949,2.032,1.085
C10,-3.161,-0.692,2.007
C11,-2.039,-1.230,4.558
O12,-4.125,-2.295,0.696
H13,0.784,-5.742,0.630
H14,5.684,-1.088,-3.730
H15,5.237,0.715,-0.965
H16,-1.177,-0.212,-3.118
H17,-1.161,2.999,-4.024
H18,-4.443,2.359,-0.287
H19,-3.075,3.347,2.660
H20,-2.055,-3.246,4.927
H21,-0.117,-0.492,4.638
H22,-3.131,-0.244,6.002

CC/C=C(\Cl)C1CC1

0.0728 hartree higher:
atom,x (bohr),y (bohr),z (bohr)
C1,-1.218,2.699,-4.968
C2,-0.195,0.365,-3.949
C3,-0.293,-0.151,-1.323
C4,0.891,0.580,0.778
Cl5,3.559,2.522,0.604
C6,0.189,-0.068,3.401
C7,1.543,-2.202,4.707
C8,-1.191,-2.478,3.976
H9,-3.222,2.234,-4.868
H10,-0.903,4.392,-3.843
H11,-0.758,3.126,-6.928
H12,0.143,-1.132,-5.178
H13,2.390,1.041,-4.064
H14,-1.980,-1.280,-1.045
H15,-0.253,1.545,4.575
H16,2.003,-1.969,6.679
H17,2.913,-3.228,3.600
H18,-2.594,-2.423,5.453
H19,-1.619,-3.729,2.423

Relaxed:
atom,x (bohr),y (bohr),z (bohr)
C1,-1.218,2.699,-4.968
C2,0.400,0.522,-3.976
C3,-0.293,-0.151,-1.323
C4,0.891,0.580,0.778
Cl5,3.559,2.522,0.604
C6,0.189,-0.068,3.401
C7,1.543,-2.202,4.707
C8,-1.191,-2.478,3.976
H9,-3.222,2.234,-4.868
H10,-0.903,4.392,-3.843
H11,-0.758,3.126,-6.928
H12,0.143,-1.132,-5.178
H13,2.390,1.041,-4.064
H14,-1.980,-1.280,-1.045
H15,-0.253,1.545,4.575
H16,2.003,-1.969,6.679
H17,2.913,-3.228,3.600
H18,-2.594,-2.423,5.453
H19,-1.619,-3.729,2.423

CC(=O)CCCS

0.0207 hartree higher:
atom,x (bohr),y (bohr),z (bohr)
C1,1.179,4.804,0.449
C2,1.103,2.239,-0.787
O3,1.000,1.999,-3.062
C4,1.168,-0.013,0.975
C5,0.867,-2.544,-0.525
C6,-1.966,-2.840,-1.340
S7,-4.412,-2.737,1.064
H8,1.362,6.265,-0.978
H9,-0.560,5.091,1.518
H10,2.740,4.912,1.786
H11,-0.216,0.295,2.479
H12,3.017,0.004,1.899
H13,2.008,-2.700,-1.930
H14,1.133,-4.058,0.977
H15,-2.142,-4.605,-2.380
H16,-2.429,-1.310,-2.633
H17,-3.697,-4.824,2.302

Relaxed:
atom,x (bohr),y (bohr),z (bohr)
C1,1.179,4.804,0.449
C2,1.103,2.239,-0.787
O3,1.000,1.999,-3.062
C4,1.168,-0.013,0.975
C5,0.713,-2.524,-0.335
C6,-1.966,-2.840,-1.340
S7,-4.412,-2.737,1.064
H8,1.362,6.265,-0.978
H9,-0.560,5.091,1.518
H10,2.740,4.912,1.786
H11,-0.216,0.295,2.479
H12,3.017,0.004,1.899
H13,2.008,-2.700,-1.930
H14,1.133,-4.058,0.977
H15,-2.142,-4.605,-2.380
H16,-2.429,-1.310,-2.633
H17,-3.697,-4.824,2.302

C=CCC(=O)/C=C(/O)P(C)C

0.0303 hartree higher:
atom,x (bohr),y (bohr),z (bohr)
C1,-5.307,-4.374,4.115
C2,-4.691,-1.949,3.841
C3,-2.221,-0.824,4.663
C4,-0.884,0.287,2.380
O5,-1.536,2.351,1.556
C6,1.107,-1.209,1.226
C7,2.609,-0.269,-0.617
O8,4.511,-1.784,-1.424
P9,2.018,2.932,-2.122
C10,4.868,2.831,-4.281
C11,-0.366,2.610,-4.009
H12,-4.031,-5.704,5.000
H13,-7.110,-5.082,3.471
H14,-5.997,-0.656,2.941
H15,-1.059,-2.252,5.586
H16,-2.559,0.730,5.974
H17,1.475,-3.097,1.918
H18,5.402,-0.967,-2.777
H19,4.757,4.589,-5.346
H20,6.734,2.782,-3.407
H21,4.678,1.287,-5.642
H22,-2.084,2.462,-2.897
H23,-0.167,0.963,-5.228
H24,-0.477,4.302,-5.181

Relaxed:
atom,x (bohr),y (bohr),z (bohr)
C1,-5.307,-4.374,4.115
C2,-4.691,-1.949,3.841
C3,-2.221,-0.824,4.663
C4,-0.884,0.287,2.380
O5,-1.536,2.351,1.556
C6,1.107,-1.209,1.226
C7,2.609,-0.269,-0.617
O8,4.511,-1.784,-1.424
P9,2.341,2.976,-1.865
C10,4.868,2.831,-4.281
C11,-0.366,2.610,-4.009
H12,-4.031,-5.704,5.000
H13,-7.110,-5.082,3.471
H14,-5.997,-0.656,2.941
H15,-1.059,-2.252,5.586
H16,-2.559,0.730,5.974
H17,1.475,-3.097,1.918
H18,5.402,-0.967,-2.777
H19,4.757,4.589,-5.346
H20,6.734,2.782,-3.407
H21,4.678,1.287,-5.642
H22,-2.084,2.462,-2.897
H23,-0.167,0.963,-5.228
H24,-0.477,4.302,-5.181